# Conformers (computed, isolated molecules, atoms numbered as in the SMILES, hydrogens last, ±0.4 kJ/mol)

## NN[C@]12CN[C@@H](NO)[C@@H]1CCCN2

| conformer | shape | relative energy (kJ/mol) |
| --- | --- | --- |
| 1 | H14-N1-N2-C3 92°; N1-N2-C3-C4 -68°; N5-C6-N7-O8 73°; C6-N7-O8-H22 -127°; N2 on C3 axial; C4 on C3 equatorial; C6 on C9 equatorial | 0.0 |
| 2 | H14-N1-N2-C3 -85°; N1-N2-C3-C4 -71°; N5-C6-N7-O8 -54°; C6-N7-O8-H22 -121°; N2 on C3 axial; C4 on C3 equatorial; C6 on C9 equatorial | 1.5 |
| 3 | H14-N1-N2-C3 33°; N1-N2-C3-C4 -65°; N5-C6-N7-O8 -53°; C6-N7-O8-H22 51°; N2 on C3 axial; C4 on C3 equatorial; C6 on C9 equatorial; hydrogen bond O8-H···N5 2.22 Å | 4.2 |
| 4 | H14-N1-N2-C3 -85°; N1-N2-C3-C4 -71°; N5-C6-N7-O8 73°; C6-N7-O8-H22 -127°; N2 on C3 axial; C4 on C3 equatorial; C6 on C9 equatorial | 6.3 |
| 5 | H14-N1-N2-C3 146°; N1-N2-C3-C4 -79°; N5-C6-N7-O8 45°; C6-N7-O8-H22 -44°; hydrogen bond O8-H···N5 2.08 Å | 11.0 |

## CC(=O)CC(=O)C(C)=O

| conformer | shape | relative energy (kJ/mol) |
| --- | --- | --- |
| 1 | C1-C2-C4-C5 -169°; C2-C4-C5-O6 -117°; C4-C5-C7-C8 -161° | 0.0 |
| 2 | C1-C2-C4-C5 -76°; C2-C4-C5-O6 3°; C4-C5-C7-C8 176° | 7.4 |
| 3 | C1-C2-C4-C5 -50°; C2-C4-C5-O6 -85°; C4-C5-C7-C8 -180° | 10.1 |

## CC[C@H](S)C(=O)NCc1ccccc1

| conformer | shape | relative energy (kJ/mol) |
| --- | --- | --- |
| 1 | C1-C2-C3-S4 67°; C2-C3-S4-H21 -60°; C2-C3-C5-O6 -37°; C3-C5-N7-C8 -179°; C5-N7-C8-C9 95° | 0.0 |
| 2 | C1-C2-C3-S4 -176°; C2-C3-S4-H21 -68°; C2-C3-C5-O6 45°; C3-C5-N7-C8 -173°; C5-N7-C8-C9 92° | 0.2 |
| 3 | C1-C2-C3-S4 -176°; C2-C3-S4-H21 -67°; C2-C3-C5-O6 47°; C3-C5-N7-C8 -174°; C5-N7-C8-C9 158° | 3.7 |
| 4 | C1-C2-C3-S4 63°; C2-C3-S4-H21 164°; C2-C3-C5-O6 -68°; C3-C5-N7-C8 -176°; C5-N7-C8-C9 -171° | 3.8 |
| 5 | C1-C2-C3-S4 67°; C2-C3-S4-H21 -96°; C2-C3-C5-O6 95°; C3-C5-N7-C8 167°; C5-N7-C8-C9 -85° | 6.2 |

## C1CC[C@]23CCN[C@H]2CCO[C@H]3SC1

| conformer | shape | relative energy (kJ/mol) |
| --- | --- | --- |
| 1 | C3 on C4 equatorial; C5 on C4 axial; N7 on C8 equatorial; S13 on C12 equatorial | 0.0 |
| 2 | differs in other angles | 12.1 |
| 3 | differs in other angles | 27.0 |

## CSCC(=O)O[C@H](C)Cc1ccc(Cl)cc1

| conformer | shape | relative energy (kJ/mol) |
| --- | --- | --- |
| 1 | C1-S2-C3-C4 61°; S2-C3-C4-O5 -93°; C3-C4-O6-C7 -178°; C4-O6-C7-C8 -125°; O6-C7-C9-C10 -62° | 0.0 |
| 2 | C1-S2-C3-C4 -70°; S2-C3-C4-O5 89°; C3-C4-O6-C7 175°; C4-O6-C7-C8 -83°; O6-C7-C9-C10 -62° | 5.5 |
| 3 | C1-S2-C3-C4 -70°; S2-C3-C4-O5 87°; C3-C4-O6-C7 173°; C4-O6-C7-C8 -80°; O6-C7-C9-C10 -173° | 7.0 |
| 4 | C1-S2-C3-C4 69°; S2-C3-C4-O5 -95°; C3-C4-O6-C7 -174°; C4-O6-C7-C8 -102°; O6-C7-C9-C10 60° | 8.3 |
| 5 | C1-S2-C3-C4 83°; S2-C3-C4-O5 105°; C3-C4-O6-C7 179°; C4-O6-C7-C8 -82°; O6-C7-C9-C10 -59° | 9.0 |

## O=C(O)CCB[SiH3]

| conformer | shape | relative energy (kJ/mol) |
| --- | --- | --- |
| 1 | O1-C2-O3-H8 0°; O1-C2-C4-C5 115°; C2-C4-C5-B6 173°; C4-C5-B6-Si7 163° | 0.0 |
| 2 | O1-C2-O3-H8 1°; O1-C2-C4-C5 -91°; C2-C4-C5-B6 179°; C4-C5-B6-Si7 1° | 0.4 |
| 3 | O1-C2-O3-H8 1°; O1-C2-C4-C5 -86°; C2-C4-C5-B6 177°; C4-C5-B6-Si7 -2° | 0.5 |